Computed deprotonation enthalpies (gas phase, 298.15 K, machine-learned potential, ±2 kJ/mol):

CC(=O)c1nsnc1S:

{"ion_formed": "CC(=O)c1nsnc1[S-]", "atom": "S", "deprotonation_enthalpy_kj_per_mol": 1379.0}

OB(O)C1CCCSC1:

{"ion_formed": "[O-]B(O)C1CCCSC1", "atom": "O", "deprotonation_enthalpy_kj_per_mol": 1469.3}

N#CC1CCCCC1S:

{"ion_formed": "N#CC1CCCCC1[S-]", "atom": "S", "deprotonation_enthalpy_kj_per_mol": 1427.8}

CC=CC(=O)CSC:

{"ion_formed": "CC=CC(=O)[CH-]SC", "atom": "C", "deprotonation_enthalpy_kj_per_mol": 1485.2}

COCC=NC(C)=O:

{"ion_formed": "[CH2-]C(=O)N=CCOC", "atom": "C", "deprotonation_enthalpy_kj_per_mol": 1508.1}

NCO:

{"ion_formed": "NC[O-]", "atom": "O", "deprotonation_enthalpy_kj_per_mol": 1563.3}
{"ion_formed": "[NH-]CO", "atom": "N", "deprotonation_enthalpy_kj_per_mol": 1610.8}

CS(=O)(=O)C=CC(=O)O:

{"ion_formed": "CS(=O)(=O)C=CC(=O)[O-]", "atom": "O", "deprotonation_enthalpy_kj_per_mol": 1378.9}
{"ion_formed": "[CH2-]S(=O)(=O)C=CC(=O)O", "atom": "C", "deprotonation_enthalpy_kj_per_mol": 1454.7}

O=C(O)CCS:

{"ion_formed": "O=C(O)CC[S-]", "atom": "S", "deprotonation_enthalpy_kj_per_mol": 1400.1}
{"ion_formed": "O=C([O-])CCS", "atom": "O", "deprotonation_enthalpy_kj_per_mol": 1417.6}
{"ion_formed": "O=C(O)[CH-]CS", "atom": "C", "deprotonation_enthalpy_kj_per_mol": 1507.2}

Cc1nnn(B(O)O)n1:

{"ion_formed": "Cc1nnn(B([O-])O)n1", "atom": "O", "deprotonation_enthalpy_kj_per_mol": 1405.4}